Bond dissociation enthalpies of CP(C)c1cc(F)[nH]n1 (computed, gas phase, 298.15 K, ±2 kJ/mol):

bond: radicals formed | bond dissociation enthalpy (kJ/mol)
- C-P: [CH3] (methyl radical) + C[P]c1cc(F)[nH]n1 | 295
- C-P: C[P]C + Fc1c[c]n[nH]1 | 378
- C-H: [CH2]P(C)c1cc(F)[nH]n1 + [H] (hydrogen atom) | 413
- N-H: CP(C)C1=N[N]C(F)=C1 + [H] (hydrogen atom) | 418
- C-H: CP(C)c1[c]c(F)[nH]n1 + [H] (hydrogen atom) | 510
- C-F: CP(C)c1c[c][nH]n1 + [F] (fluorine atom) | 534